## Torsional energies (computed, isolated molecules, the rest relaxed at each angle, atoms numbered as in the SMILES, hydrogens last, ±0.1 kcal/mol)

### Nc1ccc([C@@H]2C=CC3=CC=C[C@@H]32)cc1

C4-C5-C6-C7 angle (degrees),torsional energy (kcal/mol)
0,1.6
60,0.0
120,3.1
180,1.5
240,0.0
300,3.1

### C=C[C@H]1C=C[C@@H](CC)C=C1

C1-C2-C3-C4 angle (degrees),torsional energy (kcal/mol)
0,0.8
60,2.8
120,0.0
180,3.0
240,0.7
300,2.2

### O=C1C[C@@H](c2cccs2)N1

C3-C4-C5-C6 angle (degrees),torsional energy (kcal/mol)
0,1.7
60,0.6
120,1.4
180,1.7
240,0.0
300,1.8

### F[C@@H]1C[C@@H]1Oc1ccccc1

C4-O5-C6-C7 angle (degrees),torsional energy (kcal/mol)
0,0.0
60,1.8
120,2.4
180,0.0
240,1.8
300,2.4